**Heart of single atoms of S and Zn, Zn10S10, computed**

Start (Å):
S -0.04 2.31 0.07
Zn 0.95 4.43 0.11
S 2.79 5.43 0.04
Zn 5.14 5.34 -0.03
S 6.69 3.87 -0.04
Zn 7.38 1.74 0.10
S 6.74 -0.34 0.07
Zn 5.27 -2.11 -0.01
S 3.61 -3.63 -0.02
Zn 2.05 -5.26 -0.01
S 0.44 -6.88 -0.03
Zn -1.95 -5.25 -0.04
S -3.63 -3.64 0.09
Zn -5.30 -2.04 0.03
S -6.71 -0.41 -0.07
Zn -7.24 1.70 0.02
S -6.84 3.84 0.01
Zn -5.24 5.32 0.01
S -2.82 5.52 0.03
Zn -0.97 4.39 -0.01

Relaxed: Zn10S10
Energy released: 1409 kJ/mol, ±2%

Relaxed positions (Å):
S (-0.10, 1.17, 0.94); Zn (1.92, 2.21, 0.32); S (2.83, 3.88, 1.37); Zn (4.84, 3.66, 0.71); S (6.90, 3.43, 0.13); Zn (6.66, 1.33, -0.13); S (6.17, -0.74, -0.46); Zn (4.22, -0.11, -1.01); S (2.35, 0.84, -1.52); Zn (0.69, -0.47, -0.54); S (0.19, -2.56, -0.81); Zn (-1.33, -2.54, 0.68); S (-2.84, -2.54, 2.20); Zn (-4.49, -2.21, 0.90); S (-6.18, -1.86, -0.36); Zn (-6.28, 0.23, 0.06); S (-6.38, 2.33, 0.46); Zn (-4.58, 2.78, -0.58); S (-2.79, 3.26, -1.65); Zn (-1.47, 2.23, -0.35)